## Conformers (computed, isolated molecules, atoms numbered as in the SMILES, hydrogens last, ±0.4 kJ/mol)

### OC[C@H]1C[C@H](C(F)F)CO1

conformer	shape	ΔE (kJ/mol)
1	H11-O1-C2-C3 -53°; O1-C2-C3-C4 -58°; C4-C5-C6-F7 -57°	0.00
2	H11-O1-C2-C3 53°; O1-C2-C3-C4 -178°; C4-C5-C6-F7 -52°	3.52
3	H11-O1-C2-C3 49°; O1-C2-C3-C4 -171°; C4-C5-C6-F7 -178°; hydrogen bond O1-H···O10 2.26 Å	4.00
4	H11-O1-C2-C3 176°; O1-C2-C3-C4 62°; C4-C5-C6-F7 64°	10.06
5	H11-O1-C2-C3 -163°; O1-C2-C3-C4 -46°; C4-C5-C6-F7 -59°	11.39

### CS(=O)(=O)CSCc1ccncc1

conformer	shape	ΔE (kJ/mol)
1	C1-S2-C5-S6 -60°; S2-C5-S6-C7 -75°; C5-S6-C7-C8 -55°; S6-C7-C8-C9 -71°	0.00
2	C1-S2-C5-S6 -177°; S2-C5-S6-C7 77°; C5-S6-C7-C8 53°; S6-C7-C8-C9 68°	7.85
3	C1-S2-C5-S6 61°; S2-C5-S6-C7 79°; C5-S6-C7-C8 -172°; S6-C7-C8-C9 -90°	9.93
4	C1-S2-C5-S6 -61°; S2-C5-S6-C7 -79°; C5-S6-C7-C8 179°; S6-C7-C8-C9 80°	9.98

### C#CN1CC[C@H](F)C1

conformer	shape	ΔE (kJ/mol)
1	differs in other angles	0.00
2	differs in other angles	3.02
3	differs in other angles	3.86

### COc1ccc(SC)cc1CN

conformer	shape	ΔE (kJ/mol)
1	C1-O2-C3-C4 3°; C5-C6-S7-C8 -95°; C9-C10-C11-N12 110°; C10-C11-N12-H24 59°	0.00
2	C1-O2-C3-C4 -2°; C5-C6-S7-C8 -101°; C9-C10-C11-N12 -110°; C10-C11-N12-H24 56°	0.14
3	C1-O2-C3-C4 1°; C5-C6-S7-C8 173°; C9-C10-C11-N12 -9°; C10-C11-N12-H24 -72°	3.62
4	C1-O2-C3-C4 0°; C5-C6-S7-C8 -95°; C9-C10-C11-N12 0°; C10-C11-N12-H24 59°	4.13

### CC(=O)CC1=CCC[C@H]1C(=O)O

conformer	shape	ΔE (kJ/mol)
1	C1-C2-C4-C5 172°; C2-C4-C5-C6 120°; C8-C9-C10-O11 10°; C9-C10-O12-H24 -179°	0.00
2	C1-C2-C4-C5 177°; C2-C4-C5-C6 119°; C8-C9-C10-O11 9°; C9-C10-O12-H24 -179°	0.08
3	C1-C2-C4-C5 86°; C2-C4-C5-C6 -118°; C8-C9-C10-O11 83°; C9-C10-O12-H24 179°	1.12
4	C1-C2-C4-C5 -162°; C2-C4-C5-C6 -91°; C8-C9-C10-O11 13°; C9-C10-O12-H24 -175°	4.19
5	C1-C2-C4-C5 -96°; C2-C4-C5-C6 114°; C8-C9-C10-O11 110°; C9-C10-O12-H24 180°	4.55